**Calculated conformers (isolated molecules, atoms numbered as in the SMILES, hydrogens last, ±0.1 kcal/mol)**

CS[C@@]12CCCC[C@@]1(P(C)C)[C@](N)(P(C)C)C[C@@H](S(C)(=O)=O)N2:

conformer: shape, relative energy (kcal/mol)
1: C1-S2-C3-C4 52°; C7-C8-P9-C10 23°; C8-C12-N13-H41 -59°; C8-C12-P14-C15 -93°; C17-C18-S19-C20 39°, 0.00
2: C1-S2-C3-C4 65°; C7-C8-P9-C10 -54°; C8-C12-N13-H41 -180°; C8-C12-P14-C15 73°; C17-C18-S19-C20 -82°; hydrogen bond N23-H···O22 2.26 Å, 3.32
3: C1-S2-C3-C4 54°; C7-C8-P9-C10 -156°; C8-C12-N13-H41 161°; C8-C12-P14-C15 173°; C17-C18-S19-C20 -159°; hydrogen bond N23-H···O21 2.23 Å, 3.70
4: C1-S2-C3-C4 -16°; C7-C8-P9-C10 19°; C8-C12-N13-H41 59°; C8-C12-P14-C15 -102°; C17-C18-S19-C20 -163°; hydrogen bond N23-H···O21 2.29 Å, 3.76
5: C1-S2-C3-C4 -46°; C7-C8-P9-C10 25°; C8-C12-N13-H41 70°; C8-C12-P14-C15 180°; C17-C18-S19-C20 -161°, 5.87

CS[C@@]12CCCC[C@@]1(P(C)C)[C@](N)(P(C)C)C[C@H](S(C)(=O)=O)N2:

1: C1-S2-C3-C4 65°; C7-C8-P9-C10 19°; C8-C12-N13-H41 -51°; C8-C12-P14-C15 -169°; C17-C18-S19-C20 -59°; S2 on C3 axial; N23 on C3 equatorial; P9 on C8 axial; C12 on C8 equatorial; S2 on C3 axial; C4 on C3 equatorial; C7 on C8 equatorial; P9 on C8 axial; N13 on C12 axial; P14 on C12 equatorial; S19 on C18 equatorial, 0.00
2: C1-S2-C3-C4 70°; C7-C8-P9-C10 19°; C8-C12-N13-H41 -165°; C8-C12-P14-C15 -170°; C17-C18-S19-C20 -60°; S2 on C3 axial; N23 on C3 equatorial; P9 on C8 axial; C12 on C8 equatorial; S2 on C3 axial; C4 on C3 equatorial; C7 on C8 equatorial; P9 on C8 axial; N13 on C12 axial; P14 on C12 equatorial; S19 on C18 equatorial, 1.49
3: C1-S2-C3-C4 42°; C7-C8-P9-C10 43°; C8-C12-N13-H41 -71°; C8-C12-P14-C15 -176°; C17-C18-S19-C20 170°; S2 on C3 axial; N23 on C3 equatorial; P9 on C8 axial; C12 on C8 equatorial; S2 on C3 axial; C4 on C3 equatorial; C7 on C8 equatorial; P9 on C8 axial; N13 on C12 axial; P14 on C12 equatorial; S19 on C18 equatorial, 2.38
4: C1-S2-C3-C4 63°; C7-C8-P9-C10 -36°; C8-C12-N13-H41 52°; C8-C12-P14-C15 156°; C17-C18-S19-C20 -59°, 4.28
5: C1-S2-C3-C4 60°; C7-C8-P9-C10 151°; C8-C12-N13-H41 79°; C8-C12-P14-C15 81°; C17-C18-S19-C20 -179°; S2 on C3 axial; N23 on C3 equatorial; P9 on C8 axial; C12 on C8 equatorial; S2 on C3 axial; C4 on C3 equatorial; C7 on C8 equatorial; P9 on C8 axial; N13 on C12 axial; P14 on C12 equatorial; S19 on C18 equatorial, 5.06

CS[C@@]12CCCC[C@@H]1[C@@H](S(=O)(=O)[C@@H]1NCC[C@@H]1C)CNCCC2:

1: C1-S2-C3-C4 -44°; C8-C9-S10-O11 -18°; C9-S10-C13-N14 -51°; S2 on C3 equatorial; C23 on C3 axial; C9 on C8 equatorial, 0.00
2: C1-S2-C3-C4 -48°; C8-C9-S10-O11 49°; C9-S10-C13-N14 -53°; S2 on C3 equatorial; C23 on C3 axial; C9 on C8 equatorial, 1.32
3: C1-S2-C3-C4 66°; C8-C9-S10-O11 -18°; C9-S10-C13-N14 -51°; S2 on C3 equatorial; C23 on C3 axial; C9 on C8 equatorial, 1.59
4: C1-S2-C3-C4 58°; C8-C9-S10-O11 -164°; C9-S10-C13-N14 -63°; S2 on C3 equatorial; C23 on C3 axial; C9 on C8 equatorial, 2.87
5: C1-S2-C3-C4 179°; C8-C9-S10-O11 145°; C9-S10-C13-N14 -51°; S2 on C3 axial; C23 on C3 equatorial; C9 on C8 axial, 5.21

CS[C@@]12CCCC[C@@H]1[C@@H](S(=O)(=O)[C@H]1NCC[C@H]1C)CNCCC2:

1: C1-S2-C3-C4 52°; C8-C9-S10-O11 -55°; C9-S10-C13-N14 78°; S2 on C3 axial; C23 on C3 equatorial; C9 on C8 axial; hydrogen bond N14-H···O11 2.22 Å, 0.00
2: C1-S2-C3-C4 51°; C8-C9-S10-O11 175°; C9-S10-C13-N14 82°; S2 on C3 axial; C23 on C3 equatorial; C9 on C8 axial; hydrogen bond N14-H···O11 2.30 Å, 0.03
3: C1-S2-C3-C4 -74°; C8-C9-S10-O11 93°; C9-S10-C13-N14 75°; S2 on C3 equatorial; C23 on C3 axial; C9 on C8 equatorial; hydrogen bond N14-H···O12 2.30 Å, 1.88
4: C1-S2-C3-C4 -154°; C8-C9-S10-O11 -56°; C9-S10-C13-N14 78°; S2 on C3 axial; C23 on C3 equatorial; C9 on C8 axial; hydrogen bond N14-H···O11 2.24 Å, 2.57
5: C1-S2-C3-C4 59°; C8-C9-S10-O11 179°; C9-S10-C13-N14 45°, 3.40

CS[C@@]12CCCC[C@@H]1[C@H](S(=O)(=O)[C@H]1NCC[C@H]1C)CNCCC2:

1: C1-S2-C3-C4 -57°; C8-C9-S10-O11 58°; C9-S10-C13-N14 167°; S2 on C3 equatorial; C23 on C3 axial; C9 on C8 equatorial, 0.00
2: C1-S2-C3-C4 74°; C8-C9-S10-O11 52°; C9-S10-C13-N14 163°; S2 on C3 equatorial; C23 on C3 axial; C9 on C8 equatorial, 1.73
3: C1-S2-C3-C4 73°; C8-C9-S10-O11 -166°; C9-S10-C13-N14 147°; S2 on C3 equatorial; C23 on C3 axial; C9 on C8 equatorial; hydrogen bond N14-H···O12 2.24 Å, 6.11

CS[C@@]12CCCC[C@H]1[C@@H](S(=O)(=O)[C@@H]1NCC[C@@H]1C)CNCCC2:

1: C1-S2-C3-C4 75°; C8-C9-S10-O11 -38°; C9-S10-C13-N14 -58°; S2 on C3 axial; C23 on C3 equatorial; C9 on C8 equatorial, 0.00
2: C1-S2-C3-C4 71°; C8-C9-S10-O11 101°; C9-S10-C13-N14 -80°; S2 on C3 axial; C23 on C3 equatorial; C9 on C8 equatorial; hydrogen bond N14-H···O11 2.30 Å, 1.79
3: C1-S2-C3-C4 75°; C8-C9-S10-O11 69°; C9-S10-C13-N14 -49°; S2 on C3 axial; C23 on C3 equatorial; C9 on C8 equatorial, 2.45
4: C1-S2-C3-C4 66°; C8-C9-S10-O11 -10°; C9-S10-C13-N14 -55°, 5.19
5: C1-S2-C3-C4 62°; C8-C9-S10-O11 -38°; C9-S10-C13-N14 173°; S2 on C3 axial; C23 on C3 equatorial; C9 on C8 equatorial, 8.16